Reaction thermochemistry, calculated (isolated molecules, 298.15 K, ±0.6 kcal/mol)

| reaction | type | ΔH (kcal/mol) | ΔG (kcal/mol) | log10 K |
| --- | --- | --- | --- | --- |
| OCC(S)(Cl)Br + hydrogen chloride, Cl -> OCC(S)Br + chlorine, ClCl | reverse of the chlorination of a saturated carbon | 24.8 | 24.1 | -17.7 |
| NC(=O)C1CC=CCC1 -> N#CC1CC=CCC1 + water, O | reverse of the addition of water to the C≡N bond | 16.7 | 6.0 | -4.4 |
| COC(=O)NNC(C)=O + water, O -> CC(=O)NNC(=O)O + methanol, CO | reverse of the esterification with methanol | 5.0 | 3.7 | -2.7 |